## Isomers (calculated, gas phase, 298.15 K)

### C7H10N2O2 (±0.5 kcal/mol)

| isomer | enthalpy above the lowest of these (kcal/mol) |
| --- | --- |
| CC(=O)CCN(C=O)CC#N | 0.0 |
| CC(=O)CCC(=N)OCC#N | 8.7 |
| CC#CCN(C=O)CC(N)=O | 16.3 |
| CC#CCOC(=N)CC(N)=O | 25.5 |
| N#CCCC(=N)OC[C@H]1CO1 | 36.3 |

### C3H3ClN2O3 (±0.19 kcal/mol)

| isomer | enthalpy above the lowest of these (kcal/mol) |
| --- | --- |
| O=C(CCl)/N=C\[N+](=O)[O-] | 0.0 |
| O=C(CCl)/N=C/[N+](=O)[O-] | 2.2 |

### C5H12O3Si (±0.4 kcal/mol)

| isomer | enthalpy above the lowest of these (kcal/mol) |
| --- | --- |
| CC(C)[SiH2]OCC(=O)O | 0.0 |
| CC(=O)C[SiH2]OCCO | 9.2 |
| CC(=O)CCO[SiH2]CO | 18.3 |
| COC[SiH2]OCC(C)=O | 32.3 |
| COCCO[SiH2][C@H]1CO1 | 60.1 |

### C7H6N8OS (±0.3 kcal/mol)

| isomer | enthalpy above the lowest of these (kcal/mol) |
| --- | --- |
| O/N=C/C(=N\c1ccnnn1)c1nnc(S)[nH]1 | 0.0 |
| O/N=C/C(=N/c1ccnnn1)c1nnc(S)[nH]1 | 0.3 |
| O/N=C\C(=N/c1ccnnn1)c1nnc(S)[nH]1 | 1.0 |
| O/N=C\C(=N\c1ccnnn1)c1nnc(S)[nH]1 | 3.6 |

### C15H15FO (±0.7 kcal/mol)

| isomer | enthalpy above the lowest of these (kcal/mol) |
| --- | --- |
| COc1ccccc1[C@H](C)c1ccccc1F | 0.0 |
| Cc1ccc(COCc2ccc(F)cc2)cc1 | 2.0 |

### C5H9NO3 (±0.19 kcal/mol)

| isomer | enthalpy above the lowest of these (kcal/mol) |
| --- | --- |
| NC/C=C\[C@H](O)C(=O)O | 0.0 |
| NC/C=C/[C@H](O)C(=O)O | 3.7 |